Conformers, calculated (gas phase, atoms numbered as in the SMILES, hydrogens last, from a machine-learned potential, ±0.1 kcal/mol)

**C=C(C(F)(F)F)[C@]1(N)CCC[C@@H](/C=N\O)N1**

| conformer | shape | relative energy (kcal/mol) |
| --- | --- | --- |
| 1 | C1-C2-C3-F4 133°; C1-C2-C7-N8 -97°; C2-C7-N8-H19 49°; C11-C12-C13-N14 -77°; C13-N14-O15-H29 -178°; C2 on C7 axial; N8 on C7 equatorial; C13 on C12 equatorial | 0.00 |
| 2 | C1-C2-C3-F4 -105°; C1-C2-C7-N8 -99°; C2-C7-N8-H19 -62°; C11-C12-C13-N14 -166°; C13-N14-O15-H29 179°; C2 on C7 axial; N8 on C7 equatorial; C13 on C12 equatorial | 0.12 |
| 3 | C1-C2-C3-F4 -106°; C1-C2-C7-N8 -98°; C2-C7-N8-H19 48°; C11-C12-C13-N14 172°; C13-N14-O15-H29 -21°; C2 on C7 axial; N8 on C7 equatorial; C13 on C12 equatorial; hydrogen bond O15-H···N16 1.81 Å | 2.27 |
| 4 | C1-C2-C3-F4 11°; C1-C2-C7-N8 -98°; C2-C7-N8-H19 -176°; C11-C12-C13-N14 71°; C13-N14-O15-H29 180°; C2 on C7 axial; N8 on C7 equatorial; C13 on C12 equatorial; hydrogen bond N16-H···O15 2.14 Å | 3.03 |

**C=C(C(F)F)N1SC[C@H](Br)[C@H]1OC(=O)c1ccco1**

| conformer | shape | relative energy (kcal/mol) |
| --- | --- | --- |
| 1 | C1-C2-C3-F4 125°; C1-C2-N6-S7 2°; C9-C11-O12-C13 -87°; C11-O12-C13-O14 8°; O12-C13-C15-C16 4° | 0.00 |
| 2 | C1-C2-C3-F4 -112°; C1-C2-N6-S7 0°; C9-C11-O12-C13 -88°; C11-O12-C13-O14 8°; O12-C13-C15-C16 5° | 0.92 |
| 3 | C1-C2-C3-F4 -126°; C1-C2-N6-S7 -148°; C9-C11-O12-C13 -87°; C11-O12-C13-O14 5°; O12-C13-C15-C16 3° | 2.59 |
| 4 | C1-C2-C3-F4 -122°; C1-C2-N6-S7 -160°; C9-C11-O12-C13 -97°; C11-O12-C13-O14 3°; O12-C13-C15-C16 -180° | 3.06 |

**C=C(C(F)F)N1SC[C@H](Br)[C@@H]1OC(=O)c1ccco1**

| conformer | shape | relative energy (kcal/mol) |
| --- | --- | --- |
| 1 | C1-C2-C3-F4 18°; C1-C2-N6-S7 2°; C9-C11-O12-C13 166°; C11-O12-C13-O14 -3°; O12-C13-C15-C16 1° | 0.00 |
| 2 | C1-C2-C3-F4 114°; C1-C2-N6-S7 -2°; C9-C11-O12-C13 108°; C11-O12-C13-O14 -1°; O12-C13-C15-C16 180° | 0.92 |
| 3 | C1-C2-C3-F4 -107°; C1-C2-N6-S7 10°; C9-C11-O12-C13 121°; C11-O12-C13-O14 0°; O12-C13-C15-C16 179° | 2.23 |
| 4 | C1-C2-C3-F4 -12°; C1-C2-N6-S7 0°; C9-C11-O12-C13 108°; C11-O12-C13-O14 -2°; O12-C13-C15-C16 -179° | 2.25 |
| 5 | C1-C2-C3-F4 120°; C1-C2-N6-S7 154°; C9-C11-O12-C13 116°; C11-O12-C13-O14 3°; O12-C13-C15-C16 -1° | 2.62 |

**C=C(C(N)=O)[C@]1(Cl)CCC[C@H]2SCCCCC[C@H]21**

| conformer | shape | relative energy (kcal/mol) |
| --- | --- | --- |
| 1 | C1-C2-C3-N4 -116°; C2-C3-N4-H21 -180°; C1-C2-C6-Cl7 101°; C2 on C6 axial; Cl7 on C6 equatorial; S12 on C11 equatorial; C17 on C18 axial | 0.00 |
| 2 | C1-C2-C3-N4 -61°; C2-C3-N4-H21 -174°; C1-C2-C6-Cl7 107°; C2 on C6 axial; Cl7 on C6 equatorial; S12 on C11 equatorial; C17 on C18 axial | 0.30 |
| 3 | C1-C2-C3-N4 43°; C2-C3-N4-H21 177°; C1-C2-C6-Cl7 -14°; C2 on C6 equatorial; Cl7 on C6 axial; S12 on C11 axial; C17 on C18 equatorial | 1.02 |
| 4 | C1-C2-C3-N4 -42°; C2-C3-N4-H21 -13°; C1-C2-C6-Cl7 18°; C2 on C6 equatorial; Cl7 on C6 axial; S12 on C11 axial; C17 on C18 equatorial | 1.77 |
| 5 | C1-C2-C3-N4 44°; C2-C3-N4-H21 14°; C1-C2-C6-Cl7 -15°; C2 on C6 equatorial; Cl7 on C6 axial; S12 on C11 axial; C17 on C18 equatorial | 1.92 |

**C=C(C(N)=O)[C@H]1C[C@H]2NCOC[C@]21NCc1ccccn1**

| conformer | shape | relative energy (kcal/mol) |
| --- | --- | --- |
| 1 | C1-C2-C3-N4 -173°; C2-C3-N4-H24 12°; C1-C2-C6-C7 2°; C12-C13-N14-C15 -46°; C13-N14-C15-C16 -57°; hydrogen bond N4-H···N14 1.97 Å | 0.00 |
| 2 | C1-C2-C3-N4 -36°; C2-C3-N4-H24 -173°; C1-C2-C6-C7 -3°; C12-C13-N14-C15 -168°; C13-N14-C15-C16 -171° | 3.48 |
| 3 | C1-C2-C3-N4 -41°; C2-C3-N4-H24 -13°; C1-C2-C6-C7 163°; C12-C13-N14-C15 -60°; C13-N14-C15-C16 -165°; hydrogen bond N9-H···O5 2.12 Å | 4.26 |
| 4 | C1-C2-C3-N4 -23°; C2-C3-N4-H24 -174°; C1-C2-C6-C7 17°; C12-C13-N14-C15 -52°; C13-N14-C15-C16 -72°; hydrogen bond N14-H···O5 2.14 Å | 4.73 |
| 5 | C1-C2-C3-N4 -22°; C2-C3-N4-H24 -15°; C1-C2-C6-C7 -25°; C12-C13-N14-C15 78°; C13-N14-C15-C16 -72° | 5.39 |

**C=C(C(N)=O)[C@H]1C[C@@H]2NCOC[C@]21NCc1ccccn1**

| conformer | shape | relative energy (kcal/mol) |
| --- | --- | --- |
| 1 | C1-C2-C3-N4 177°; C2-C3-N4-H24 5°; C1-C2-C6-C7 7°; C12-C13-N14-C15 15°; C13-N14-C15-C16 75°; C7 on C8 equatorial; N14 on C13 axial; C6 on C13 equatorial; hydrogen bond N4-H···N21 2.07 Å | 0.00 |
| 2 | C1-C2-C3-N4 29°; C2-C3-N4-H24 174°; C1-C2-C6-C7 -2°; C12-C13-N14-C15 66°; C13-N14-C15-C16 151°; C7 on C8 equatorial; N14 on C13 axial; C6 on C13 equatorial; hydrogen bond N14-H···N21 2.16 Å | 1.23 |
| 3 | C1-C2-C3-N4 29°; C2-C3-N4-H24 173°; C1-C2-C6-C7 -3°; C12-C13-N14-C15 64°; C13-N14-C15-C16 155°; C7 on C8 equatorial; N14 on C13 axial; C6 on C13 equatorial; hydrogen bond N14-H···N21 2.19 Å | 1.25 |
| 4 | C1-C2-C3-N4 33°; C2-C3-N4-H24 174°; C1-C2-C6-C7 0°; C12-C13-N14-C15 39°; C13-N14-C15-C16 63°; C7 on C8 equatorial; N14 on C13 axial; C6 on C13 equatorial | 1.43 |
| 5 | C1-C2-C3-N4 37°; C2-C3-N4-H24 174°; C1-C2-C6-C7 -138°; C12-C13-N14-C15 92°; C13-N14-C15-C16 -51°; C7 on C8 equatorial; N14 on C13 axial; C6 on C13 equatorial; hydrogen bond N14-H···O11 2.19 Å | 2.63 |